Computed isomers (isolated molecules, 298.15 K)

C10H17N5O5S3 (±0.3 kcal/mol):

isomer	ΔH relative to the lowest isomer listed (kcal/mol)
CCO[C@]1(S)CNC[C@H](S(N)(=O)=O)[C@@]1(Cc1nnsn1)C(=O)O	1.3
CCO[C@]1(S)CNC[C@@H](S(N)(=O)=O)[C@]1(Cc1nnsn1)C(=O)O	2.5
CCO[C@]1(S)CNC[C@H](S(N)(=O)=O)[C@]1(Cc1nnsn1)C(=O)O	2.3
CCO[C@]1(S)CNC[C@@H](S(N)(=O)=O)[C@@]1(Cc1nnsn1)C(=O)O	0.0

C11H18N4O4S (±0.3 kcal/mol):

isomer	ΔH relative to the lowest isomer listed (kcal/mol)
CCO[C@]12CCN[C@H]1c1[nH]c(S(C)(=O)=O)nc1NCO2	0.0
CCO[C@]12CCN[C@@H]1c1[nH]c(S(C)(=O)=O)nc1NCO2	3.9

C11H17NO (±0.2 kcal/mol):

isomer	ΔH relative to the lowest isomer listed (kcal/mol)
C=C[C@H](CC#N)OC/C=C\C(C)C	2.0
C=C[C@H](CC#N)OC/C=C/C(C)C	0.0

C8H7FN2O3 (±0.2 kcal/mol):

isomer	ΔH relative to the lowest isomer listed (kcal/mol)
O=[N+]([O-])c1ccc(/C(CF)=N\O)cc1	0.8
O=[N+]([O-])c1ccc(/C(CF)=N/O)cc1	0.0

C11H15N3O3 (±0.3 kcal/mol):

isomer	ΔH relative to the lowest isomer listed (kcal/mol)
CC(=O)[C@H]1CCC[C@@H](C(=O)Cn2cncn2)O1	0.0
CC(=O)[C@H]1CCC[C@H](C(=O)Cn2cncn2)O1	1.8

C5H3F3N2O (±0.5 kcal/mol):

isomer	ΔH relative to the lowest isomer listed (kcal/mol)
FC(F)(F)Oc1cncnc1	2.2
C=Cc1nc(C(F)(F)F)no1	33.3
FC(F)(F)Oc1cnccn1	0.0
FC(F)(F)Oc1cccnn1	18.4
FC(F)(F)Oc1ccnnc1	22.0

C8H17NO (±0.2 kcal/mol):

isomer	ΔH relative to the lowest isomer listed (kcal/mol)
CCO[C@@H]1CC[C@H](N)CC1	0.2
CCO[C@@H]1CC[C@@H](N)CC1	0.0

C5H5F4NO (±0.5 kcal/mol):

isomer	ΔH relative to the lowest isomer listed (kcal/mol)
N#CC[C@H](F)COC(F)(F)F	15.1
N#C[C@](O)(CCF)C(F)(F)F	21.1
N#C[C@](O)(CF)CC(F)(F)F	19.3
O=C1C[C@H](F)CN1C(F)(F)F	0.0
O=C(CC(F)(F)F)/N=C/CF	21.2
O=C1C[C@H](C(F)(F)F)CN1F	45.8
O=C1N[C@H](C(F)(F)F)[C@H]1CF	14.1